# Computed bonds broken and formed (isolated molecules, 298.15 K, bond dissociation enthalpies in kJ/mol, ±2 kJ/mol)

OCc1cnc[nH]1 + chloromethane (CCl) -> methane (C) + OCc1cnc(Cl)[nH]1; broken H-C in OCc1cnc[nH]1 488, C-Cl in chloromethane (CCl) 350; formed H-C in methane (C) 438, C-Cl in OCc1cnc(Cl)[nH]1 414; ΔH 838 - 852 = -14 kJ/mol

C#Cc1nc(CN)co1 + hydrogen chloride (Cl) -> NCCl + C#Cc1ncco1; broken C-C in C#Cc1nc(CN)co1 435, Cl-H in hydrogen chloride (Cl) 431; formed C-Cl in NCCl 343, C-H in C#Cc1ncco1 499; ΔH 866 - 842 = 24 kJ/mol

CC#CC(=O)C(=O)SC + hydrogen chloride (Cl) -> CC#CC(=O)Cl + CSC=O; broken C-C in CC#CC(=O)C(=O)SC 291, Cl-H in hydrogen chloride (Cl) 431; formed C-Cl in CC#CC(=O)Cl 334, C-H in CSC=O 369; ΔH 722 - 703 = 19 kJ/mol